## Conformers, calculated (isolated molecules, atoms numbered as in the SMILES, hydrogens last, machine-learned potential, ±0.4 kJ/mol)

### CC(=O)Nc1ncc(NC(=O)Nc2cnoc2)c2oncc12

| conformer | shape | energy above the lowest (kJ/mol) |
| --- | --- | --- |
| 1 | C1-C2-N4-C5 175°; C2-N4-C5-N6 -172°; C7-C8-N9-C10 4°; C8-N9-C10-O11 0°; N9-C10-N12-C13 179° | 0.00 |
| 2 | C1-C2-N4-C5 174°; C2-N4-C5-N6 -168°; C7-C8-N9-C10 -118°; C8-N9-C10-O11 146°; N9-C10-N12-C13 -178° | 3.16 |
| 3 | C1-C2-N4-C5 -178°; C2-N4-C5-N6 -178°; C7-C8-N9-C10 -5°; C8-N9-C10-O11 0°; N9-C10-N12-C13 -14° | 4.04 |
| 4 | C1-C2-N4-C5 180°; C2-N4-C5-N6 177°; C7-C8-N9-C10 -3°; C8-N9-C10-O11 1°; N9-C10-N12-C13 -179° | 5.52 |
| 5 | C1-C2-N4-C5 175°; C2-N4-C5-N6 -169°; C7-C8-N9-C10 -63°; C8-N9-C10-O11 -174°; N9-C10-N12-C13 -180° | 6.37 |

### CC(=O)Nc1ncc(O)nc1C[C@H](C)NN

| conformer | shape | energy above the lowest (kJ/mol) |
| --- | --- | --- |
| 1 | C1-C2-N4-C5 14°; C2-N4-C5-N6 -34°; C7-C8-O9-H22 -179°; N10-C11-C12-C13 112°; C11-C12-C13-C14 -96° | 0.00 |
| 2 | C1-C2-N4-C5 169°; C2-N4-C5-N6 -122°; C7-C8-O9-H22 -179°; N10-C11-C12-C13 -36°; C11-C12-C13-C14 -65° | 10.02 |
| 3 | C1-C2-N4-C5 -11°; C2-N4-C5-N6 -28°; C7-C8-O9-H22 179°; N10-C11-C12-C13 -93°; C11-C12-C13-C14 69° | 10.29 |
| 4 | C1-C2-N4-C5 -16°; C2-N4-C5-N6 4°; C7-C8-O9-H22 179°; N10-C11-C12-C13 -93°; C11-C12-C13-C14 54° | 12.02 |
| 5 | C1-C2-N4-C5 169°; C2-N4-C5-N6 -122°; C7-C8-O9-H22 -179°; N10-C11-C12-C13 -106°; C11-C12-C13-C14 176° | 12.40 |

### CC(=O)Nc1ncc(S(C)(=O)=O)cc1F

| conformer | shape | energy above the lowest (kJ/mol) |
| --- | --- | --- |
| 1 | C1-C2-N4-C5 1°; C2-N4-C5-N6 -1°; C7-C8-S9-C10 -89° | 0.00 |
| 2 | C1-C2-N4-C5 -171°; C2-N4-C5-N6 129°; C7-C8-S9-C10 -92° | 6.95 |
| 3 | C1-C2-N4-C5 -5°; C2-N4-C5-N6 -132°; C7-C8-S9-C10 -89° | 15.50 |
| 4 | C1-C2-N4-C5 -179°; C2-N4-C5-N6 24°; C7-C8-S9-C10 -86° | 16.59 |
| 5 | C1-C2-N4-C5 177°; C2-N4-C5-N6 14°; C7-C8-S9-C10 -90° | 17.20 |

### CC(=O)Nc1ncc([N+](=O)[O-])[nH]1

| conformer | shape | energy above the lowest (kJ/mol) |
| --- | --- | --- |
| 1 | C1-C2-N4-C5 179°; C2-N4-C5-N6 -180°; C7-C8-N9-O10 0°; hydrogen bond N12-H···O3 2.07 Å | 0.00 |
| 2 | C1-C2-N4-C5 0°; C2-N4-C5-N6 180°; C7-C8-N9-O10 0° | 33.60 |

### CC(=O)Nc1ncc2c(c1[Si](C)(C)C)O[C@H](S(C)(=O)=O)C2

| conformer | shape | energy above the lowest (kJ/mol) |
| --- | --- | --- |
| 1 | C1-C2-N4-C5 -163°; C2-N4-C5-N6 125°; C9-C10-Si11-C12 39°; O15-C16-S17-C18 60° | 0.00 |
| 2 | C1-C2-N4-C5 163°; C2-N4-C5-N6 -122°; C9-C10-Si11-C12 71°; O15-C16-S17-C18 -54° | 1.05 |
| 3 | C1-C2-N4-C5 164°; C2-N4-C5-N6 -126°; C9-C10-Si11-C12 -159°; O15-C16-S17-C18 54° | 1.64 |
| 4 | C1-C2-N4-C5 161°; C2-N4-C5-N6 -126°; C9-C10-Si11-C12 -44°; O15-C16-S17-C18 54° | 1.65 |
| 5 | C1-C2-N4-C5 1°; C2-N4-C5-N6 -1°; C9-C10-Si11-C12 2°; O15-C16-S17-C18 -58° | 10.70 |

### CC(=O)Nc1ncc2c(n1)CCC2

| conformer | shape | energy above the lowest (kJ/mol) |
| --- | --- | --- |
| 1 | C1-C2-N4-C5 0°; C2-N4-C5-N6 0° | 0.00 |
| 2 | C1-C2-N4-C5 0°; C2-N4-C5-N6 -180° | 0.43 |
| 3 | C1-C2-N4-C5 -178°; C2-N4-C5-N6 179° | 16.77 |
| 4 | C1-C2-N4-C5 -179°; C2-N4-C5-N6 14° | 17.30 |